Conformers (computed, gas phase, atoms numbered as in the SMILES, hydrogens last, from a machine-learned potential, ±0.1 kcal/mol)

**O=CC(=O)/C=C/[C@@H](O)CO**

{"conformer": "1", "shape": "O1-C2-C3-O4 179°; C2-C3-C5-C6 -180°; C5-C6-C7-O8 -2°; C6-C7-O8-H15 170°; C6-C7-C9-O10 179°; hydrogen bond O8-H···O10 2.24 Å", "relative_energy_kcal_per_mol": 0.00}
{"conformer": "2", "shape": "O1-C2-C3-O4 -171°; C2-C3-C5-C6 6°; C5-C6-C7-O8 -2°; C6-C7-O8-H15 169°; C6-C7-C9-O10 180°; hydrogen bond O8-H···O10 2.23 Å", "relative_energy_kcal_per_mol": 0.60}
{"conformer": "3", "shape": "O1-C2-C3-O4 -180°; C2-C3-C5-C6 178°; C5-C6-C7-O8 126°; C6-C7-O8-H15 -68°; C6-C7-C9-O10 -179°", "relative_energy_kcal_per_mol": 0.77}
{"conformer": "4", "shape": "O1-C2-C3-O4 -176°; C2-C3-C5-C6 -180°; C5-C6-C7-O8 -5°; C6-C7-O8-H15 -55°; C6-C7-C9-O10 -63°", "relative_energy_kcal_per_mol": 0.88}
{"conformer": "5", "shape": "O1-C2-C3-O4 178°; C2-C3-C5-C6 178°; C5-C6-C7-O8 2°; C6-C7-O8-H15 78°; C6-C7-C9-O10 -67°; hydrogen bond O8-H···O10 2.25 Å", "relative_energy_kcal_per_mol": 0.88}

**O=CC(=O)/C=C\[C@@H](O)CO**

{"conformer": "1", "shape": "O1-C2-C3-O4 -175°; C2-C3-C5-C6 166°; C5-C6-C7-O8 70°; C6-C7-O8-H15 -71°; C6-C7-C9-O10 -61°; hydrogen bond O8-H···O4 1.98 Å", "relative_energy_kcal_per_mol": 0.00}
{"conformer": "2", "shape": "O1-C2-C3-O4 -177°; C2-C3-C5-C6 167°; C5-C6-C7-O8 68°; C6-C7-O8-H15 -75°; C6-C7-C9-O10 179°; hydrogen bond O8-H···O4 1.98 Å", "relative_energy_kcal_per_mol": 0.38}
{"conformer": "3", "shape": "O1-C2-C3-O4 176°; C2-C3-C5-C6 -168°; C5-C6-C7-O8 157°; C6-C7-O8-H15 163°; C6-C7-C9-O10 -173°; hydrogen bond O8-H···O10 2.24 Å", "relative_energy_kcal_per_mol": 0.57}
{"conformer": "4", "shape": "O1-C2-C3-O4 176°; C2-C3-C5-C6 -167°; C5-C6-C7-O8 157°; C6-C7-O8-H15 168°; C6-C7-C9-O10 -174°; hydrogen bond O8-H···O10 2.20 Å", "relative_energy_kcal_per_mol": 1.28}
{"conformer": "5", "shape": "O1-C2-C3-O4 -178°; C2-C3-C5-C6 168°; C5-C6-C7-O8 65°; C6-C7-O8-H15 -73°; C6-C7-C9-O10 58°; hydrogen bond O8-H···O4 1.95 Å", "relative_energy_kcal_per_mol": 2.13}

**O=C[C@@H](O)/C=C/C(=O)C(F)(F)F**

{"conformer": "1", "shape": "O1-C2-C3-O4 2°; C2-C3-O4-H15 -3°; C2-C3-C5-C6 -121°; C5-C6-C7-O8 0°; C6-C7-C9-F10 58°; hydrogen bond O4-H···O1 2.04 Å", "relative_energy_kcal_per_mol": 0.00}
{"conformer": "2", "shape": "O1-C2-C3-O4 2°; C2-C3-O4-H15 -3°; C2-C3-C5-C6 -118°; C5-C6-C7-O8 -179°; C6-C7-C9-F10 60°; hydrogen bond O4-H···O1 2.03 Å", "relative_energy_kcal_per_mol": 0.64}
{"conformer": "3", "shape": "O1-C2-C3-O4 0°; C2-C3-O4-H15 -1°; C2-C3-C5-C6 99°; C5-C6-C7-O8 0°; C6-C7-C9-F10 60°; hydrogen bond O4-H···O1 2.04 Å", "relative_energy_kcal_per_mol": 1.33}
{"conformer": "4", "shape": "O1-C2-C3-O4 0°; C2-C3-O4-H15 -2°; C2-C3-C5-C6 99°; C5-C6-C7-O8 -180°; C6-C7-C9-F10 -60°; hydrogen bond O4-H···O1 2.04 Å", "relative_energy_kcal_per_mol": 1.63}
{"conformer": "5", "shape": "O1-C2-C3-O4 151°; C2-C3-O4-H15 -75°; C2-C3-C5-C6 -117°; C5-C6-C7-O8 0°; C6-C7-C9-F10 58°", "relative_energy_kcal_per_mol": 3.35}

**O=C[C@@H](O)/C=C/C(=O)[C@@H]1CO1**

{"conformer": "1", "shape": "O1-C2-C3-O4 2°; C2-C3-O4-H14 -4°; C2-C3-C5-C6 -120°; C5-C6-C7-O8 3°; C6-C7-C9-C10 46°; hydrogen bond O4-H···O1 2.04 Å", "relative_energy_kcal_per_mol": 0.00}
{"conformer": "2", "shape": "O1-C2-C3-O4 0°; C2-C3-O4-H14 -1°; C2-C3-C5-C6 104°; C5-C6-C7-O8 8°; C6-C7-C9-C10 47°; hydrogen bond O4-H···O1 2.04 Å", "relative_energy_kcal_per_mol": 0.85}
{"conformer": "3", "shape": "O1-C2-C3-O4 1°; C2-C3-O4-H14 -2°; C2-C3-C5-C6 101°; C5-C6-C7-O8 171°; C6-C7-C9-C10 146°; hydrogen bond O4-H···O1 2.03 Å", "relative_energy_kcal_per_mol": 3.34}
{"conformer": "4", "shape": "O1-C2-C3-O4 0°; C2-C3-O4-H14 -1°; C2-C3-C5-C6 -120°; C5-C6-C7-O8 173°; C6-C7-C9-C10 -150°; hydrogen bond O4-H···O1 2.04 Å", "relative_energy_kcal_per_mol": 3.50}

**O=C[C@@H](O)/C=C\C(=O)[C@H]1CO1**

{"conformer": "1", "shape": "O1-C2-C3-O4 0°; C2-C3-O4-H14 -2°; C2-C3-C5-C6 84°; C5-C6-C7-O8 -19°; C6-C7-C9-C10 -46°; hydrogen bond O4-H···O1 2.02 Å", "relative_energy_kcal_per_mol": 0.00}
{"conformer": "2", "shape": "O1-C2-C3-O4 -153°; C2-C3-O4-H14 -165°; C2-C3-C5-C6 179°; C5-C6-C7-O8 7°; C6-C7-C9-C10 -50°; hydrogen bond O4-H···O8 1.89 Å", "relative_energy_kcal_per_mol": 2.05}
{"conformer": "3", "shape": "O1-C2-C3-O4 -149°; C2-C3-O4-H14 66°; C2-C3-C5-C6 -54°; C5-C6-C7-O8 -32°; C6-C7-C9-C10 -52°; hydrogen bond O4-H···O8 1.92 Å", "relative_energy_kcal_per_mol": 2.14}
{"conformer": "4", "shape": "O1-C2-C3-O4 0°; C2-C3-O4-H14 -2°; C2-C3-C5-C6 87°; C5-C6-C7-O8 -164°; C6-C7-C9-C10 -151°; hydrogen bond O4-H···O1 2.01 Å", "relative_energy_kcal_per_mol": 5.47}

**O=C[C@@H](O)/C=C/C(=O)c1ccc(Cl)cc1**

{"conformer": "1", "shape": "O1-C2-C3-O4 1°; C2-C3-O4-H18 -2°; C2-C3-C5-C6 -119°; C5-C6-C7-O8 -11°; C6-C7-C9-C10 -14°; hydrogen bond O4-H···O1 2.03 Å", "relative_energy_kcal_per_mol": 0.00}
{"conformer": "2", "shape": "O1-C2-C3-O4 2°; C2-C3-O4-H18 -4°; C2-C3-C5-C6 -120°; C5-C6-C7-O8 10°; C6-C7-C9-C10 13°; hydrogen bond O4-H···O1 2.04 Å", "relative_energy_kcal_per_mol": 0.05}
{"conformer": "3", "shape": "O1-C2-C3-O4 0°; C2-C3-O4-H18 -1°; C2-C3-C5-C6 105°; C5-C6-C7-O8 15°; C6-C7-C9-C10 -164°; hydrogen bond O4-H···O1 2.04 Å", "relative_energy_kcal_per_mol": 1.52}
{"conformer": "4", "shape": "O1-C2-C3-O4 0°; C2-C3-O4-H18 -2°; C2-C3-C5-C6 104°; C5-C6-C7-O8 148°; C6-C7-C9-C10 153°; hydrogen bond O4-H···O1 2.04 Å", "relative_energy_kcal_per_mol": 1.61}
{"conformer": "5", "shape": "O1-C2-C3-O4 1°; C2-C3-O4-H18 -1°; C2-C3-C5-C6 -116°; C5-C6-C7-O8 -149°; C6-C7-C9-C10 34°; hydrogen bond O4-H···O1 2.04 Å", "relative_energy_kcal_per_mol": 1.82}